## Electron affinities of radicals, calculated (gas phase, 298.15 K, machine-learned potential, ±1.9 kJ/mol)

radical	anion	electron affinity (kJ/mol)
[NH]CN1C=CCC1	[NH-]CN1C=CCC1	115
C#Cc1cccc([NH])c1	C#Cc1cccc([NH-])c1	181
O=C1C=CC=C[C]1O	O=c1cccc[c-]1O	225
COC(=O)NCC[O]	COC(=O)NCC[O-]	234
[O]C1C=CC=CC1=O	O=C1C=CC=CC1[O-]	240
COC(=O)[N]CCO	COC(=O)[N-]CCO	286
[C]#Cc1cccc(N)c1	[C-]#Cc1cccc(N)c1	300